Computed positions (Å), molecules relaxed and distorted. Atoms in the order of the SMILES, hydrogens last

# C#CCCCCCC#N

261 meV higher:
atom x y z
C1 1.711 1.311 -2.964
C2 0.758 0.585 -2.673
C3 -0.369 -0.282 -2.375
C4 -0.976 0.093 -1.007
C5 -0.026 -0.131 0.132
C6 -0.652 0.256 1.502
C7 0.271 0.039 2.643
C8 0.612 -1.440 2.825
N9 0.768 -2.586 2.944
H10 2.516 1.946 -3.175
H11 -0.021 -1.323 -2.335
H12 -1.131 -0.208 -3.163
H13 -1.342 1.137 -1.016
H14 -1.884 -0.561 -0.873
H15 0.271 -1.222 0.209
H16 0.888 0.397 0.011
H17 -1.590 -0.304 1.667
H18 -0.882 1.322 1.482
H19 -0.142 0.393 3.612
H20 1.227 0.551 2.530

Relaxed:
atom x y z
C1 1.700 1.302 -2.944
C2 0.771 0.576 -2.691
C3 -0.365 -0.283 -2.356
C4 -0.989 0.074 -1.005
C5 -0.036 -0.148 0.159
C6 -0.647 0.263 1.490
C7 0.289 0.009 2.674
C8 0.572 -1.417 2.844
N9 0.777 -2.550 2.952
H10 2.518 1.935 -3.178
H11 -0.031 -1.322 -2.343
H12 -1.113 -0.200 -3.145
H13 -1.311 1.118 -1.027
H14 -1.884 -0.536 -0.865
H15 0.250 -1.203 0.197
H16 0.882 0.421 -0.012
H17 -1.583 -0.273 1.653
H18 -0.886 1.328 1.472
H19 -0.148 0.380 3.601
H20 1.236 0.528 2.527

# N/C=C/C=C\C1CCC1

4880 meV higher:
atom x y z
N1 -0.181 3.429 -2.553
C2 -0.247 2.056 -2.541
C3 -0.228 1.306 -1.706
C4 -0.050 -0.127 -1.652
C5 -0.120 -1.064 -0.599
C6 0.052 -0.749 0.826
C7 -1.010 -1.385 1.787
C8 0.087 -1.506 2.922
C9 1.199 -1.432 1.909
H10 0.080 3.912 -3.551
H11 -0.008 3.911 -1.797
H12 -0.336 1.588 -3.534
H13 0.031 1.800 -0.539
H14 -0.199 -0.578 -2.638
H15 -0.213 -2.198 -0.770
H16 0.053 0.414 1.147
H17 -1.872 -0.836 2.089
H18 -1.481 -2.354 1.496
H19 0.109 -0.520 3.468
H20 0.229 -2.385 3.487
H21 1.419 -2.370 1.366
H22 2.103 -0.740 1.828

Relaxed:
atom x y z
N1 -0.243 3.431 -2.645
C2 -0.178 2.043 -2.635
C3 -0.092 1.270 -1.540
C4 -0.124 -0.176 -1.620
C5 -0.064 -1.044 -0.594
C6 0.032 -0.716 0.851
C7 -0.987 -1.362 1.826
C8 0.147 -1.488 2.864
C9 1.150 -1.383 1.697
H10 0.140 3.868 -3.464
H11 0.074 3.875 -1.799
H12 -0.271 1.585 -3.613
H13 -0.005 1.742 -0.569
H14 -0.204 -0.587 -2.621
H15 -0.096 -2.105 -0.827
H16 0.053 0.361 1.017
H17 -1.874 -0.788 2.085
H18 -1.290 -2.343 1.457
H19 0.194 -0.608 3.504
H20 0.176 -2.380 3.485
H21 1.388 -2.368 1.295
H22 2.073 -0.825 1.847